# Conformers, computed (gas phase, atoms numbered as in the SMILES, hydrogens last, ±0.1 kcal/mol)

## C#CCC/C(Cc1ccccc1)=N/C

| conformer | shape | ΔE (kcal/mol) |
| --- | --- | --- |
| 1 | C2-C3-C4-C5 179°; C3-C4-C5-C6 -173°; C4-C5-C6-C7 78°; C5-C6-C7-C8 35° | 0.00 |
| 2 | C2-C3-C4-C5 179°; C3-C4-C5-C6 -180°; C4-C5-C6-C7 -114°; C5-C6-C7-C8 37° | 0.32 |
| 3 | C2-C3-C4-C5 -63°; C3-C4-C5-C6 104°; C4-C5-C6-C7 69°; C5-C6-C7-C8 48° | 0.72 |

## C#CCC/C(Cc1ccccc1)=N\C

| conformer | shape | ΔE (kcal/mol) |
| --- | --- | --- |
| 1 | C2-C3-C4-C5 178°; C3-C4-C5-C6 101°; C4-C5-C6-C7 -63°; C5-C6-C7-C8 106° | 0.00 |
| 2 | C2-C3-C4-C5 62°; C3-C4-C5-C6 -104°; C4-C5-C6-C7 -66°; C5-C6-C7-C8 116° | 0.65 |
| 3 | C2-C3-C4-C5 -178°; C3-C4-C5-C6 87°; C4-C5-C6-C7 70°; C5-C6-C7-C8 -114° | 0.87 |
| 4 | C2-C3-C4-C5 -59°; C3-C4-C5-C6 -63°; C4-C5-C6-C7 -59°; C5-C6-C7-C8 -63° | 0.88 |
| 5 | C2-C3-C4-C5 180°; C3-C4-C5-C6 -87°; C4-C5-C6-C7 -72°; C5-C6-C7-C8 115° | 0.93 |

## N#CCc1ccc(CC(=O)O)cc1

| conformer | shape | ΔE (kcal/mol) |
| --- | --- | --- |
| 1 | C2-C3-C4-C5 -6°; C6-C7-C8-C9 -114°; C7-C8-C9-O10 -91°; C8-C9-O11-H20 -177° | 0.00 |
| 2 | C2-C3-C4-C5 -166°; C6-C7-C8-C9 -109°; C7-C8-C9-O10 -9°; C8-C9-O11-H20 178° | 0.34 |
| 3 | C2-C3-C4-C5 -83°; C6-C7-C8-C9 -95°; C7-C8-C9-O10 -93°; C8-C9-O11-H20 -177° | 0.62 |
| 4 | C2-C3-C4-C5 92°; C6-C7-C8-C9 -78°; C7-C8-C9-O10 96°; C8-C9-O11-H20 176° | 0.70 |
| 5 | C2-C3-C4-C5 90°; C6-C7-C8-C9 -89°; C7-C8-C9-O10 0°; C8-C9-O11-H20 -180° | 1.22 |

## c1ccc([C@@H]2CC[C@@H](c3ccco3)CC2)cc1

| conformer | shape | ΔE (kcal/mol) |
| --- | --- | --- |
| 1 | C3-C4-C5-C6 -118°; C7-C8-C9-C10 -119°; C4 on C5 equatorial; C9 on C8 equatorial | 0.00 |
| 2 | C3-C4-C5-C6 -118°; C7-C8-C9-C10 62°; C4 on C5 equatorial; C9 on C8 equatorial | 1.03 |
| 3 | C3-C4-C5-C6 -127°; C7-C8-C9-C10 -119° | 6.94 |

## CS(=O)(=O)[C@H]1C[C@H]2NCc3c(ncn3CO)[C@H]21

| conformer | shape | ΔE (kcal/mol) |
| --- | --- | --- |
| 1 | C1-S2-C5-C6 -172°; C13-N14-C15-O16 -65°; N14-C15-O16-H31 -36°; hydrogen bond O16-H···O4 2.20 Å | 0.00 |
| 2 | C1-S2-C5-C6 -177°; C13-N14-C15-O16 -109°; N14-C15-O16-H31 57°; hydrogen bond N8-H···O3 2.19 Å | 0.38 |
| 3 | C1-S2-C5-C6 -175°; C13-N14-C15-O16 113°; N14-C15-O16-H31 -62°; hydrogen bond N8-H···O3 2.13 Å | 0.41 |
| 4 | C1-S2-C5-C6 -176°; C13-N14-C15-O16 87°; N14-C15-O16-H31 67°; hydrogen bond N8-H···O3 2.13 Å | 1.18 |
| 5 | C1-S2-C5-C6 -171°; C13-N14-C15-O16 -65°; N14-C15-O16-H31 -33°; hydrogen bond O16-H···O4 2.28 Å | 1.60 |

## CS(=O)(=O)[C@H]1C[C@H]2NCc3c(ncn3CO)[C@@H]21

| conformer | shape | ΔE (kcal/mol) |
| --- | --- | --- |
| 1 | C1-S2-C5-C6 -169°; C13-N14-C15-O16 -108°; N14-C15-O16-H31 63° | 0.00 |
| 2 | C1-S2-C5-C6 -169°; C13-N14-C15-O16 90°; N14-C15-O16-H31 69° | 1.13 |
| 3 | C1-S2-C5-C6 -170°; C13-N14-C15-O16 -80°; N14-C15-O16-H31 -64° | 1.28 |
| 4 | C1-S2-C5-C6 -167°; C13-N14-C15-O16 109°; N14-C15-O16-H31 -63° | 1.51 |
| 5 | C1-S2-C5-C6 -168°; C13-N14-C15-O16 -104°; N14-C15-O16-H31 -171° | 2.05 |